Reaction enthalpies from bond strengths, computed (gas phase, 298.15 K, bond dissociation enthalpies in kJ/mol, ±2 kJ/mol):

CN(CCl)c1cn[nH]c1 + Cl (hydrogen chloride) -> Clc1cn[nH]c1 + CNCCl; broken C-N in CN(CCl)c1cn[nH]c1 434.3, Cl-H in Cl (hydrogen chloride) 431.1; formed C-Cl in Clc1cn[nH]c1 422.6, N-H in CNCCl 415.5; ΔH 865.4 - 838.1 = 27.3 kJ/mol